## Reaction thermochemistry (computed, gas phase, 298.15 K, machine-learned potential, ±3 kJ/mol)

reaction: reaction enthalpy (kJ/mol) | Gibbs energy of reaction (kJ/mol)
NC(F)C(=O)OCCO + chlorine, ClCl -> NC(F)(Cl)C(=O)OCCO + hydrogen chloride, Cl: -115.4 | -112.2
NC(F)C(=O)OCCO + methane, C -> CCOC(=O)C(N)F + methanol, CO: 22.4 | 13.5
NC(F)C(=O)OCS + water, O -> NC(F)C(=O)O + OCS: 14.3 | 7.0
NC(F)C(=O)OCS + chlorine, ClCl -> NC(F)C(=O)OC(S)Cl + hydrogen chloride, Cl: -102.5 | -100.3
NC(F)C(=O)OC[N+](=O)[O-] + chlorine, ClCl -> NC(F)(Cl)C(=O)OC[N+](=O)[O-] + hydrogen chloride, Cl: -114.4 | -110.4
NC(F)C(=O)OC[N+](=O)[O-] + methane, C -> CC(N)F + O=COC[N+](=O)[O-]: 9.7 | 1.4